**Bond strengths (computed, isolated molecules, 298.15 K, some bonds left out, ±0.02 eV)**

CC(=O)Oc1cccc2cc(CN)[nH]c12

bond: radicals formed; bond dissociation enthalpy (eV)
C-C: methyl radical ([CH3]) + NCc1cc2cccc(O[C]=O)c2[nH]1; 4.026
C-O: acetyl radical (C[C]=O) + NCc1cc2cccc([O])c2[nH]1; 2.972
C-O: CC([O])=O + NCc1cc2ccc[c]c2[nH]1; 4.353
C-C: CC(=O)Oc1cccc2c[c][nH]c12 + [CH2]N; 4.497
C-N: [CH2]c1cc2cccc(OC(C)=O)c2[nH]1 + amino radical ([NH2]); 3.088
C-H: [CH2]C(=O)Oc1cccc2cc(CN)[nH]c12 + hydrogen atom ([H]); 4.265
C-H: CC(=O)Oc1[c]ccc2cc(CN)[nH]c12 + hydrogen atom ([H]); 4.957
C-H: CC(=O)Oc1c[c]cc2cc(CN)[nH]c12 + hydrogen atom ([H]); 4.912
C-H: CC(=O)Oc1cc[c]c2cc(CN)[nH]c12 + hydrogen atom ([H]); 4.924
C-H: CC(=O)Oc1cccc2[c]c(CN)[nH]c12 + hydrogen atom ([H]); 5.204
C-H: CC(=O)Oc1cccc2cc([CH]N)[nH]c12 + hydrogen atom ([H]); 3.561
N-H: CC(=O)Oc1cccc2cc(C[NH])[nH]c12 + hydrogen atom ([H]); 4.349
N-H: CC(=O)Oc1cccc2c1[N]C(CN)=C2 + hydrogen atom ([H]); 4.021

N#CCN(C=O)Cc1ccncc1

C-C: [C]#N + [CH2]N(C=O)Cc1ccncc1; 4.784
C-N: [CH2]C#N + O=C[N]Cc1ccncc1; 3.646
C-N: N#CC[N]Cc1ccncc1 + formyl radical ([CH]=O); 4.092
C-N: N#CC[N]C=O + [CH2]c1ccncc1; 3.633
C-C: [CH2]N(C=O)CC#N + [c]1ccncc1; 4.199
C-H: N#C[CH]N(C=O)Cc1ccncc1 + hydrogen atom ([H]); 3.684
C-H: N#CCN([C]=O)Cc1ccncc1 + hydrogen atom ([H]); 4.122
C-H: N#CCN([CH]c1ccncc1)C=O + hydrogen atom ([H]); 3.858
C-H: N#CCN(C=O)Cc1[c]cncc1 + hydrogen atom ([H]); 4.923
C-H: N#CCN(C=O)Cc1c[c]ncc1 + hydrogen atom ([H]); 4.670

CC(=O)CNC(=S)NBr

C-C: methyl radical ([CH3]) + O=[C]CNC(=S)NBr; 3.833
C-C: acetyl radical (C[C]=O) + [CH2]NC(=S)NBr; 3.413
C-N: [CH2]C(C)=O + [NH]C(=S)NBr; 3.484
C-N: CC(=O)CN[C]=S + [NH]Br; 3.506
Br-N: CC(=O)CNC([NH])=S + bromine atom ([Br]); 1.885
C-H: [CH2]C(=O)CNC(=S)NBr + hydrogen atom ([H]); 4.178
N-H: CC(=O)C[N]C(=S)NBr + hydrogen atom ([H]); 4.364
N-H: CC(=O)CNC(=S)[N]Br + hydrogen atom ([H]); 3.947

C#CC1CCC(O)(OCC)CNC1

C-C: [C]#C + CCOC1(O)CC[CH]CNC1; 5.251
C-O: C#CC1CC[C](OCC)CNC1 + hydroxyl radical ([OH]); 4.311
C-O: C#CC1CC[C](O)CNC1 + CC[O]; 3.848
C-O: C#CC1CCC([O])(O)CNC1 + ethyl radical ([CH2]C); 3.683
C-C: C#CC1CCC(O)(O[CH2])CNC1 + methyl radical ([CH3]); 3.786
C-H: [C]#CC1CCC(O)(OCC)CNC1 + hydrogen atom ([H]); 5.772
C-H: C#C[C]1CCC(O)(OCC)CNC1 + hydrogen atom ([H]); 3.654
C-H: C#CC1[CH]CC(O)(OCC)CNC1 + hydrogen atom ([H]); 4.225
C-H: C#CC1C[CH]C(O)(OCC)CNC1 + hydrogen atom ([H]); 4.299
C-H: C#CC1CCC(O)(O[CH]C)CNC1 + hydrogen atom ([H]); 4.133
C-H: C#CC1CCC(O)(OC[CH2])CNC1 + hydrogen atom ([H]); 4.467
C-H: C#CC1CCC(O)(OCC)[CH]NC1 + hydrogen atom ([H]); 4.136
N-H: C#CC1CCC(O)(OCC)C[N]C1 + hydrogen atom ([H]); 4.150
C-H: C#CC1[CH]NCC(O)(OCC)CC1 + hydrogen atom ([H]); 3.993

C=CC1(C(C)C)CCCCO1

C-C: vinyl radical ([CH]=C) + CC(C)[C]1CCCCO1; 4.110
C-C: C=C[C]1CCCCO1 + isopropyl radical (C[CH]C); 3.006
C-C: C=CC1([CH]C)CCCCO1 + methyl radical ([CH3]); 3.804
C-H: [CH]=CC1(C(C)C)CCCCO1 + hydrogen atom ([H]); 4.791
C-H: C=[C]C1(C(C)C)CCCCO1 + hydrogen atom ([H]); 4.672
C-H: C=CC1([C](C)C)CCCCO1 + hydrogen atom ([H]); 4.162
C-H: [CH2]C(C)C1(C=C)CCCCO1 + hydrogen atom ([H]); 4.404
C-H: C=CC1(C(C)C)[CH]CCCO1 + hydrogen atom ([H]); 4.314
C-H: C=CC1(C(C)C)C[CH]CCO1 + hydrogen atom ([H]); 4.286
C-H: C=CC1(C(C)C)CC[CH]CO1 + hydrogen atom ([H]); 4.353
C-H: C=CC1(C(C)C)CCC[CH]O1 + hydrogen atom ([H]); 4.160

CS(=O)(=O)c1cccc(OCc2ccccc2)c1

C-S: methyl radical ([CH3]) + O=[S](=O)c1cccc(OCc2ccccc2)c1; 3.131
C-S: C[S](=O)=O + [c]1cccc(OCc2ccccc2)c1; 3.653
C-O: CS(=O)(=O)c1c[c]ccc1 + [O]Cc1ccccc1; 4.503
C-O: CS(=O)(=O)c1cccc([O])c1 + benzyl radical ([CH2]c1ccccc1); 2.520
C-C: [CH2]Oc1cccc(S(C)(=O)=O)c1 + phenyl radical ([c]1ccccc1); 4.418
C-H: [CH2]S(=O)(=O)c1cccc(OCc2ccccc2)c1 + hydrogen atom ([H]); 4.526
C-H: CS(=O)(=O)c1[c]ccc(OCc2ccccc2)c1 + hydrogen atom ([H]); 5.018
C-H: CS(=O)(=O)c1c[c]cc(OCc2ccccc2)c1 + hydrogen atom ([H]); 4.902
C-H: CS(=O)(=O)c1cc[c]c(OCc2ccccc2)c1 + hydrogen atom ([H]); 4.982
C-H: CS(=O)(=O)c1cccc(O[CH]c2ccccc2)c1 + hydrogen atom ([H]); 3.760
C-H: CS(=O)(=O)c1cccc(OCc2[c]cccc2)c1 + hydrogen atom ([H]); 4.901
C-H: CS(=O)(=O)c1cccc(OCc2c[c]ccc2)c1 + hydrogen atom ([H]); 4.888
C-H: CS(=O)(=O)c1cccc(OCc2cc[c]cc2)c1 + hydrogen atom ([H]); 4.900
C-H: CS(=O)(=O)c1[c]c(OCc2ccccc2)ccc1 + hydrogen atom ([H]); 4.894